Distorted molecules, calculated positions (Å), relaxed positions (Å), forces (kcal/mol/Å, ±0.2) and work on the way back, half of force times distance (kcal/mol). Atoms in the order of the SMILES, hydrogens last

# CC(=O)N/C(=C\c1ccc([N+](=O)[O-])cc1)C1CC1

32
positions, relaxed positions, forces, work
C -3.186 -1.525 1.199 -3.187 -1.515 1.177 -5.9 -12.4 -18.9 0.1
C -1.798 -1.549 1.739 -1.789 -1.517 1.752 18.9 -0.6 27.9 0.3
O -1.533 -1.944 2.859 -1.538 -1.895 2.875 -5.5 -1.7 -4.1 -0.1
N -0.839 -1.053 0.884 -0.849 -1.036 0.863 -8.3 -0.2 -6.2 0.1
C 0.534 -0.921 1.007 0.537 -0.907 1.020 38.0 19.0 -3.4 0.2
C 1.274 -0.145 0.101 1.253 -0.185 0.132 -18.4 -48.6 56.4 2.0
C 0.702 0.617 -0.983 0.729 0.619 -0.975 33.9 5.3 -17.0 0.4
C -0.404 1.449 -0.845 -0.415 1.422 -0.859 -19.8 -12.8 12.8 0.2
C -0.902 2.167 -1.888 -0.877 2.176 -1.929 27.0 12.5 -52.0 1.5
C -0.184 2.129 -3.110 -0.179 2.130 -3.125 -19.7 5.3 0.3 0.0
N -0.674 2.907 -4.281 -0.665 2.917 -4.261 -11.7 0.1 39.9 0.3
O -0.041 2.862 -5.299 -0.033 2.855 -5.305 14.7 -2.4 -25.9 0.1
O -1.689 3.568 -4.107 -1.676 3.585 -4.097 -3.9 1.2 -1.5 0.0
C 0.944 1.369 -3.285 0.972 1.371 -3.274 45.5 -14.4 -29.1 0.5
C 1.419 0.630 -2.201 1.420 0.627 -2.196 -0.1 -8.4 3.3 0.0
C 1.137 -1.678 2.160 1.159 -1.649 2.139 23.3 41.8 -11.3 1.0
C 1.422 -0.929 3.465 1.420 -0.938 3.440 7.8 -58.8 -8.5 0.4
C 2.577 -1.400 2.597 2.568 -1.374 2.577 -33.8 40.0 -16.7 0.8
H -3.867 -1.963 1.921 -3.862 -1.948 1.906 2.3 -1.5 -0.5 0.0
H -3.211 -2.098 0.252 -3.227 -2.089 0.253 -3.8 6.0 10.4 0.1
H -3.512 -0.517 0.983 -3.502 -0.495 0.955 -0.2 7.0 -1.8 0.1
H -1.207 -0.724 0.028 -1.213 -0.724 -0.022 -7.5 7.3 -20.1 0.5
H 2.363 -0.256 0.216 2.328 -0.263 0.194 -16.3 5.3 -8.4 0.4
H -0.970 1.468 0.070 -0.929 1.487 0.090 4.3 1.5 9.0 0.2
H -1.726 2.837 -1.849 -1.751 2.802 -1.844 -14.0 4.3 6.7 0.1
H 1.541 1.338 -4.269 1.493 1.371 -4.220 -30.9 5.9 38.3 1.8
H 2.340 0.012 -2.285 2.315 0.028 -2.297 -19.7 13.6 0.0 0.4
H 0.799 -2.682 2.209 0.809 -2.665 2.247 -4.6 -13.9 8.5 0.0
H 1.199 0.090 3.503 1.200 0.118 3.466 -4.9 30.1 -1.6 0.4
H 1.210 -1.498 4.364 1.204 -1.479 4.348 0.2 4.8 -2.6 0.1
H 3.128 -0.595 2.096 3.132 -0.603 2.075 -4.8 -12.2 3.3 0.0
H 3.132 -2.242 2.863 3.150 -2.226 2.893 17.8 -23.1 13.0 0.2

Sum of the work: 12.0 kcal/mol. Energy above the relaxed shape: 12.2 kcal/mol

# C[S@](=O)[C@@H](O)/C=C\B(O)O

19
positions, relaxed positions, forces, work
C -0.378 -2.058 -1.515 -0.382 -2.084 -1.529 11.3 -7.7 -10.5 0.2
S -0.898 -0.379 -1.335 -0.879 -0.373 -1.324 11.8 20.9 7.5 0.2
O -0.914 0.236 -2.700 -0.936 0.202 -2.705 -4.9 -5.7 -3.2 0.2
C 0.784 0.268 -0.755 0.789 0.249 -0.748 11.7 -27.7 18.9 0.4
O 1.550 0.367 -1.906 1.550 0.398 -1.901 -10.7 10.7 -11.9 0.1
C 0.601 1.551 0.010 0.589 1.536 -0.006 4.7 -7.3 -30.5 0.3
C 0.094 1.623 1.239 0.100 1.649 1.239 4.8 73.5 8.5 1.0
B -0.338 0.508 2.145 -0.351 0.479 2.159 -20.4 -36.0 40.7 0.9
O -0.887 0.651 3.415 -0.848 0.677 3.416 8.1 37.3 -9.7 0.6
O -0.217 -0.787 1.748 -0.263 -0.816 1.727 -15.5 -41.3 14.2 0.8
H -0.254 -2.519 -0.547 -0.229 -2.518 -0.543 1.2 1.3 9.3 0.0
H -1.185 -2.552 -2.024 -1.193 -2.589 -2.048 -5.4 -6.9 -8.7 0.3
H 0.556 -2.111 -2.092 0.528 -2.110 -2.124 -8.5 1.9 2.8 0.1
H 1.238 -0.536 -0.118 1.211 -0.526 -0.113 -13.1 17.4 -10.0 0.2
H 0.911 0.568 -2.643 0.906 0.572 -2.618 7.9 -3.2 12.9 0.1
H 0.883 2.419 -0.599 0.868 2.416 -0.575 -3.5 -3.3 11.9 0.2
H -0.003 2.686 1.644 0.010 2.662 1.621 2.7 -33.1 -11.8 0.6
H -0.921 1.596 3.683 -0.891 1.597 3.672 -1.2 -26.4 -5.2 0.0
H -0.613 -1.449 2.391 -0.582 -1.423 2.401 18.9 35.4 -25.4 0.6

Sum of the work: 6.7 kcal/mol. Energy above the relaxed shape: 6.8 kcal/mol